**Computed electron affinities of radicals (isolated molecules, 298.15 K, machine-learned potential, ±0.5 kcal/mol)**

| radical | anion | electron affinity (kcal/mol) |
| --- | --- | --- |
| [CH2]S(=O)C=CN(C)C | [CH2-]S(=O)C=CN(C)C | 39.8 |